# Computed conformers (gas phase, atoms numbered as in the SMILES, hydrogens last, from a machine-learned potential, ±0.004 eV)

## O=S(=O)([C@@H]1CC[C@@H]2CC[C@@H]21)[C@@H]1CC[C@]23CC[C@@H]2CCS[C@@H]13

conformer,shape,ΔE (eV)
1,O1-S2-C4-C5 51°; O1-S2-C11-C12 -63°,0.000
2,O1-S2-C4-C5 -76°; O1-S2-C11-C12 64°,0.098
3,O1-S2-C4-C5 13°; O1-S2-C11-C12 59°,0.111
4,O1-S2-C4-C5 41°; O1-S2-C11-C12 -176°,0.156
5,O1-S2-C4-C5 171°; O1-S2-C11-C12 -44°,0.164

## O=S(=O)([C@@H]1CC[C@@H]2CC[C@@H]21)[C@@H]1CC[C@]23CC[C@@H]2CCS[C@H]13

conformer,shape,ΔE (eV)
1,O1-S2-C4-C5 -86°; O1-S2-C11-C12 62°,0.000
2,O1-S2-C4-C5 -72°; O1-S2-C11-C12 59°; C13 on C14 axial; C15 on C14 equatorial; C16 on C17 equatorial; C11 on C21 equatorial,0.002
3,O1-S2-C4-C5 30°; O1-S2-C11-C12 61°; C13 on C14 axial; C15 on C14 equatorial; C16 on C17 equatorial; C11 on C21 equatorial,0.038
4,O1-S2-C4-C5 39°; O1-S2-C11-C12 177°; C13 on C14 axial; C15 on C14 equatorial; C16 on C17 equatorial; C11 on C21 equatorial,0.057

## O=S(=O)([C@@H]1CC[C@@H]2CC[C@@H]21)[C@H]1CC[C@]23CC[C@@H]2CCS[C@H]13

conformer,shape,ΔE (eV)
1,O1-S2-C4-C5 171°; O1-S2-C11-C12 -74°; C13 on C14 axial; C15 on C14 equatorial; C16 on C17 equatorial; C11 on C21 equatorial,0.000
2,O1-S2-C4-C5 168°; O1-S2-C11-C12 -175°; C13 on C14 axial; C15 on C14 equatorial; C16 on C17 equatorial; C11 on C21 equatorial,0.055
3,O1-S2-C4-C5 50°; O1-S2-C11-C12 -176°,0.068
4,O1-S2-C4-C5 62°; O1-S2-C11-C12 -82°,0.075
5,O1-S2-C4-C5 169°; O1-S2-C11-C12 -73°,0.094

## O=S(=O)([C@@H]1CC[C@@H]2CCC[C@@H]2NCS1)[C@H]1Sc2cnnnc21

conformer,shape,ΔE (eV)
1,O1-S2-C4-C5 -70°; O1-S2-C15-S16 46°,0.000
2,O1-S2-C4-C5 -56°; O1-S2-C15-S16 154°,0.016
3,O1-S2-C4-C5 -163°; O1-S2-C15-S16 70°,0.020
4,O1-S2-C4-C5 -70°; O1-S2-C15-S16 -66°,0.022
5,O1-S2-C4-C5 -72°; O1-S2-C15-S16 47°,0.101

## O=S(=O)([C@@H]1CC[C@@H]2CCC[C@H]2NCS1)[C@@H]1Sc2cnnnc21

conformer,shape,ΔE (eV)
1,O1-S2-C4-C5 -62°; O1-S2-C15-S16 57°,0.000
2,O1-S2-C4-C5 85°; O1-S2-C15-S16 -71°,0.183
3,O1-S2-C4-C5 -72°; O1-S2-C15-S16 -68°,0.184
4,O1-S2-C4-C5 179°; O1-S2-C15-S16 68°,0.204
5,O1-S2-C4-C5 -50°; O1-S2-C15-S16 58°,0.261

## O=S(=O)([C@@H]1CC[C@@H]2CCO[C@@H]2O1)[C@@H]1OCC[C@H]2CC[C@H]21

conformer,shape,ΔE (eV)
1,O1-S2-C4-C5 -167°; O1-S2-C13-O14 -170°,0.000
2,O1-S2-C4-C5 -65°; O1-S2-C13-O14 -70°,0.050
3,O1-S2-C4-C5 -81°; O1-S2-C13-O14 78°,0.103
4,O1-S2-C4-C5 54°; O1-S2-C13-O14 -158°,0.111
5,O1-S2-C4-C5 -71°; O1-S2-C13-O14 -62°,0.144